**Computed bond lengths and angles (gas phase, atoms numbered as in the SMILES, hydrogens last)**

O=Cc1cc(Cc2ccccc2)ccc1Cl:

| bond | length (Å) |
| --- | --- |
| O1=C2 | 1.211 |
| C2-C3 | 1.483 |
| C3:C4 | 1.400 |
| C4:C5 | 1.385 |
| C5-C6 | 1.509 |
| C6-C7 | 1.509 |
| C7:C8 | 1.396 |
| C8:C9 | 1.388 |
| C9:C10 | 1.393 |
| C10:C11 | 1.388 |
| C11:C12 | 1.393 |
| C5:C13 | 1.400 |
| C13:C14 | 1.385 |
| C14:C15 | 1.392 |
| C15-Cl16 | 1.735 |
| C15:C3 | 1.393 |
| C12:C7 | 1.392 |

| angle | value (degrees) |
| --- | --- |
| O1-C2-C3 | 122.8 |
| C2-C3-C4 | 118.5 |
| C2-C3-C15 | 122.9 |
| C4-C3-C15 | 118.6 |
| C3-C4-C5 | 121.7 |
| C4-C5-C6 | 121.4 |
| C4-C5-C13 | 118.3 |
| C6-C5-C13 | 120.3 |
| C5-C6-C7 | 112.8 |
| C6-C7-C8 | 120.1 |
| C6-C7-C12 | 121.1 |
| C8-C7-C12 | 118.8 |
| C7-C8-C9 | 120.7 |
| C8-C9-C10 | 120.1 |

C=CCC[SiH2]CF:

| bond | length (Å) |
| --- | --- |
| C1=C2 | 1.332 |
| C2-C3 | 1.497 |
| C3-C4 | 1.537 |
| C4-Si5 | 1.871 |
| Si5-C6 | 1.889 |
| C6-F7 | 1.405 |

| angle | value (degrees) |
| --- | --- |
| C1-C2-C3 | 124.7 |
| C2-C3-C4 | 112.4 |
| C3-C4-Si5 | 114.6 |
| C4-Si5-C6 | 109.5 |
| Si5-C6-F7 | 109.2 |

C=C[C@@H]1C[C@@H]([N+](=O)[O-])CCC1=O:

| bond | length (Å) |
| --- | --- |
| C1=C2 | 1.332 |
| C2-C3 | 1.509 |
| C3-C4 | 1.530 |
| C4-C5 | 1.524 |
| C5-N6 | 1.501 |
| N6=O7 | 1.221 |
| N6-O8 | 1.222 |
| C5-C9 | 1.518 |
| C9-C10 | 1.529 |
| C10-C11 | 1.512 |
| C11=O12 | 1.209 |
| C11-C3 | 1.528 |

| angle | value (degrees) |
| --- | --- |
| C1-C2-C3 | 126.6 |
| C2-C3-C4 | 115.1 |
| C2-C3-C11 | 107.8 |
| C4-C3-C11 | 111.4 |
| C3-C4-C5 | 111.7 |
| C4-C5-N6 | 108.2 |
| C4-C5-C9 | 111.2 |
| N6-C5-C9 | 109.9 |
| C5-N6-O7 | 117.4 |
| C5-N6-O8 | 117.4 |
| O7-N6-O8 | 125.2 |
| C5-C9-C10 | 109.1 |
| C9-C10-C11 | 111.7 |
| C10-C11-O12 | 122.5 |

C=C[C@@H]1C[C@H]([N+](=O)[O-])CCC1=O:

| bond | length (Å) |
| --- | --- |
| C1=C2 | 1.331 |
| C2-C3 | 1.494 |
| C3-C4 | 1.540 |
| C4-C5 | 1.520 |
| C5-N6 | 1.502 |
| N6=O7 | 1.221 |
| N6-O8 | 1.221 |
| C5-C9 | 1.520 |
| C9-C10 | 1.530 |
| C10-C11 | 1.512 |
| C11=O12 | 1.209 |
| C11-C3 | 1.524 |

| angle | value (degrees) |
| --- | --- |
| C1-C2-C3 | 123.7 |
| C2-C3-C4 | 111.4 |
| C2-C3-C11 | 112.2 |
| C4-C3-C11 | 108.9 |
| C3-C4-C5 | 110.5 |
| C4-C5-N6 | 109.1 |
| C4-C5-C9 | 111.7 |
| N6-C5-C9 | 109.2 |
| C5-N6-O7 | 117.5 |
| C5-N6-O8 | 117.2 |
| O7-N6-O8 | 125.3 |
| C5-C9-C10 | 109.4 |
| C9-C10-C11 | 110.5 |
| C10-C11-O12 | 122.5 |

CCN1CC[C@@H]2C[C@H](C(=O)c3ccccc3)OC[C@@H]21:

| bond | length (Å) |
| --- | --- |
| C1-C2 | 1.518 |
| C2-N3 | 1.453 |
| N3-C4 | 1.458 |
| C4-C5 | 1.524 |
| C5-C6 | 1.542 |
| C6-C7 | 1.522 |
| C7-C8 | 1.523 |
| C8-C9 | 1.534 |
| C9=O10 | 1.215 |
| C9-C11 | 1.493 |
| C11:C12 | 1.397 |
| C12:C13 | 1.387 |
| C13:C14 | 1.393 |
| C14:C15 | 1.390 |
| C15:C16 | 1.390 |
| C8-O17 | 1.431 |
| O17-C18 | 1.423 |
| C18-C19 | 1.522 |
| C19-N3 | 1.458 |
| C19-C6 | 1.543 |
| C16:C11 | 1.396 |

| angle | value (degrees) |
| --- | --- |
| C1-C2-N3 | 112.6 |
| C2-N3-C4 | 114.0 |
| C2-N3-C19 | 112.6 |
| C4-N3-C19 | 104.2 |
| N3-C4-C5 | 102.9 |
| C4-C5-C6 | 104.2 |
| C5-C6-C7 | 113.0 |
| C5-C6-C19 | 104.1 |
| C7-C6-C19 | 110.1 |
| C6-C7-C8 | 110.5 |
| C7-C8-C9 | 112.2 |
| C7-C8-O17 | 112.5 |
| C9-C8-O17 | 107.9 |
| C8-C9-O10 | 120.9 |